Bond strengths (computed, gas phase, 298.15 K, ±0.5 kcal/mol)

CS(=O)(=O)CC=NCc1ccccc1:

bond	radicals formed	bond dissociation enthalpy (kcal/mol)
C-S	[CH3] (methyl radical) + O=[S](=O)CC=NCc1ccccc1	74.4
C-S	C[S](=O)=O + [CH2]C=NCc1ccccc1	62.5
C-C	[CH2]S(C)(=O)=O + [CH]=NCc1ccccc1	95.0
C-N	CS(=O)(=O)CC=[N] + [CH2]c1ccccc1 (benzyl radical)	65.8
C-C	[CH2]N=CCS(C)(=O)=O + [c]1ccccc1 (phenyl radical)	91.1
C-H	[CH2]S(=O)(=O)CC=NCc1ccccc1 + [H] (hydrogen atom)	104.7
C-H	CS(=O)(=O)[CH]C=NCc1ccccc1 + [H] (hydrogen atom)	94.2
C-H	CS(=O)(=O)C[C]=NCc1ccccc1 + [H] (hydrogen atom)	99.1
C-H	CS(=O)(=O)CC=N[CH]c1ccccc1 + [H] (hydrogen atom)	81.7
C-H	CS(=O)(=O)CC=NCc1[c]cccc1 + [H] (hydrogen atom)	112.9
C-H	CS(=O)(=O)CC=NCc1c[c]ccc1 + [H] (hydrogen atom)	112.7
C-H	CS(=O)(=O)CC=NCc1cc[c]cc1 + [H] (hydrogen atom)	113.0

CS(=O)(=O)CN=CCBr:

bond	radicals formed	bond dissociation enthalpy (kcal/mol)
C-S	[CH3] (methyl radical) + O=[S](=O)CN=CCBr	73.1
C-S	C[S](=O)=O + [CH2]N=CCBr	58.4
C-N	[CH2]S(C)(=O)=O + [N]=CCBr	78.9
C-C	[CH]=NCS(C)(=O)=O + [CH2]Br	91.5
C-Br	[CH2]C=NCS(C)(=O)=O + [Br] (bromine atom)	58.0
C-H	[CH2]S(=O)(=O)CN=CCBr + [H] (hydrogen atom)	104.7
C-H	CS(=O)(=O)[CH]N=CCBr + [H] (hydrogen atom)	91.0
C-H	CS(=O)(=O)CN=[C]CBr + [H] (hydrogen atom)	101.1
C-H	CS(=O)(=O)CN=C[CH]Br + [H] (hydrogen atom)	88.4

CS(=O)(=O)CN=CCC(F)(F)F:

bond	radicals formed	bond dissociation enthalpy (kcal/mol)
C-S	[CH3] (methyl radical) + O=[S](=O)CN=CCC(F)(F)F	73.2
C-S	C[S](=O)=O + [CH2]N=CCC(F)(F)F	59.1
C-N	[CH2]S(C)(=O)=O + [N]=CCC(F)(F)F	78.6
C-C	[CH]=NCS(C)(=O)=O + [CH2]C(F)(F)F	94.1
C-C	[CH2]C=NCS(C)(=O)=O + F[C](F)F	87.8
C-F	CS(=O)(=O)CN=CC[C](F)F + [F] (fluorine atom)	127.4
C-H	[CH2]S(=O)(=O)CN=CCC(F)(F)F + [H] (hydrogen atom)	104.7
C-H	CS(=O)(=O)[CH]N=CCC(F)(F)F + [H] (hydrogen atom)	91.2
C-H	CS(=O)(=O)CN=[C]CC(F)(F)F + [H] (hydrogen atom)	100.0
C-H	CS(=O)(=O)CN=C[CH]C(F)(F)F + [H] (hydrogen atom)	92.5